Isomers, calculated (isolated molecules, 298.15 K):

C9H9BrO (±0.5 kcal/mol)

{"isomer": "Cc1cccc(C(=O)CBr)c1", "delta_h_relative_to_the_lowest_isomer_listed_kcal_per_mol": 0.0}
{"isomer": "CC(=O)Cc1cccc(Br)c1", "delta_h_relative_to_the_lowest_isomer_listed_kcal_per_mol": 0.3}
{"isomer": "CC(=O)Cc1ccc(Br)cc1", "delta_h_relative_to_the_lowest_isomer_listed_kcal_per_mol": 0.4}
{"isomer": "O=Cc1cccc(CCBr)c1", "delta_h_relative_to_the_lowest_isomer_listed_kcal_per_mol": 2.3}

C13H9FN4OS (±0.9 kcal/mol)

{"isomer": "NC(=O)c1nc(Cc2cccc3nc(F)cnc23)cs1", "delta_h_relative_to_the_lowest_isomer_listed_kcal_per_mol": 0.0}
{"isomer": "O[C@@H](c1nccs1)c1nccc2cnc(/C=C/F)nc12", "delta_h_relative_to_the_lowest_isomer_listed_kcal_per_mol": 37.2}

C12H20O2 (±0.6 kcal/mol)

{"isomer": "CC(=O)[C@@H]1C[C@@H](C(C)(C)C)CCC1=O", "delta_h_relative_to_the_lowest_isomer_listed_kcal_per_mol": 0.0}
{"isomer": "CC(=O)[C@@H]1CCC[C@@H]2COCCC[C@H]21", "delta_h_relative_to_the_lowest_isomer_listed_kcal_per_mol": 10.7}
{"isomer": "O=C(OC1CCCCCC1)C1CCC1", "delta_h_relative_to_the_lowest_isomer_listed_kcal_per_mol": 16.4}
{"isomer": "C=C[C@@H](C[C@H](C=C)C(C)C)OC(C)=O", "delta_h_relative_to_the_lowest_isomer_listed_kcal_per_mol": 24.9}
{"isomer": "C=C(C)C[C@@H](C)OC(=O)CC1CCC1", "delta_h_relative_to_the_lowest_isomer_listed_kcal_per_mol": 25.1}
{"isomer": "CC(C)(C)COC(=O)/C=C/C1CCC1", "delta_h_relative_to_the_lowest_isomer_listed_kcal_per_mol": 25.1}
{"isomer": "CC#CCC(=O)O[C@@H](C)CC(C)(C)C", "delta_h_relative_to_the_lowest_isomer_listed_kcal_per_mol": 30.7}
{"isomer": "CC(C)(C)C(=O)/C=C/[C@@H](O)C1CCC1", "delta_h_relative_to_the_lowest_isomer_listed_kcal_per_mol": 36.8}
{"isomer": "C=C[C@@H](OC/C=C/C(C)=O)C(C)(C)C", "delta_h_relative_to_the_lowest_isomer_listed_kcal_per_mol": 39.5}
{"isomer": "C=C[C@@H](OC/C=C/C(C)(C)C)C(C)=O", "delta_h_relative_to_the_lowest_isomer_listed_kcal_per_mol": 42.7}
{"isomer": "O=C(CC1CCC1)C[C@@H](O)C1CCC1", "delta_h_relative_to_the_lowest_isomer_listed_kcal_per_mol": 43.1}
{"isomer": "C=C[C@@H](OC/C=C/CC(C)=O)C(C)C", "delta_h_relative_to_the_lowest_isomer_listed_kcal_per_mol": 43.1}

C6H8F3NO (±0.5 kcal/mol)

{"isomer": "C=C[C@@H](OC(C)=N)C(F)(F)F", "delta_h_relative_to_the_lowest_isomer_listed_kcal_per_mol": 0.0}
{"isomer": "C=C(/C=C/OC(F)(F)F)CN", "delta_h_relative_to_the_lowest_isomer_listed_kcal_per_mol": 9.6}
{"isomer": "C=C(C)[C@@H]1N[C@H]1OC(F)(F)F", "delta_h_relative_to_the_lowest_isomer_listed_kcal_per_mol": 18.6}
{"isomer": "FC(F)(F)O[C@@H]1N[C@H]1C1CC1", "delta_h_relative_to_the_lowest_isomer_listed_kcal_per_mol": 27.6}
{"isomer": "FC(F)(F)O[C@@H]1C[N@@]1C1CC1", "delta_h_relative_to_the_lowest_isomer_listed_kcal_per_mol": 33.7}

C10H15NO (±0.2 kcal/mol)

{"isomer": "N#CC[C@H]1CC[C@H]([C@@H]2CO2)CC1", "delta_h_relative_to_the_lowest_isomer_listed_kcal_per_mol": 0.0}
{"isomer": "N#CC[C@H]1CC[C@@H]([C@@H]2CO2)CC1", "delta_h_relative_to_the_lowest_isomer_listed_kcal_per_mol": 1.9}

C3H5NO3 (±0.17 kcal/mol)

{"isomer": "CC(=O)O/N=C\\O", "delta_h_relative_to_the_lowest_isomer_listed_kcal_per_mol": 0.0}
{"isomer": "CC(=O)O/N=C/O", "delta_h_relative_to_the_lowest_isomer_listed_kcal_per_mol": 3.2}

C16H18N2O3S (±0.3 kcal/mol)

{"isomer": "COc1cnc2ccc3c(c2c1)SC[C@@]3(O)O[C@@H]1CCNC1", "delta_h_relative_to_the_lowest_isomer_listed_kcal_per_mol": 0.0}
{"isomer": "COc1cnc2ccc3c(c2c1)SC[C@@]3(O)O[C@H]1CCNC1", "delta_h_relative_to_the_lowest_isomer_listed_kcal_per_mol": 0.2}

C4H7NO3S2 (±0.2 kcal/mol)

{"isomer": "C[S@@](=O)CC(=O)O/N=C\\S", "delta_h_relative_to_the_lowest_isomer_listed_kcal_per_mol": 0.0}
{"isomer": "C[S@@](=O)CC(=O)O/N=C/S", "delta_h_relative_to_the_lowest_isomer_listed_kcal_per_mol": 5.1}